Enthalpies of homolysis, calculated (isolated molecules, 298.15 K, some bonds left out, machine-learned potential, ±0.5 kcal/mol):

COc1cc(F)cc(O)n1

bond: radicals formed, enthalpy of homolysis (kcal/mol)
C-O: [CH3] (methyl radical) + [O]c1cc(F)cc(O)n1, 71.3
C-O: C[O] (methoxy radical) + Oc1cc(F)c[c]n1, 105.3
C-F: COc1c[c]cc(O)n1 + [F] (fluorine atom), 127.0
C-O: COc1cc(F)c[c]n1 + [OH] (hydroxyl radical), 115.1
C-H: [CH2]Oc1cc(F)cc(O)n1 + [H] (hydrogen atom), 98.8
C-H: COc1[c]c(F)cc(O)n1 + [H] (hydrogen atom), 118.9
C-H: COc1cc(F)[c]c(O)n1 + [H] (hydrogen atom), 118.8
O-H: COc1cc(F)cc([O])n1 + [H] (hydrogen atom), 93.2

C=CC(CC(C=C)S(C)=O)NC(C)=O

C-C: [CH]=C (vinyl radical) + C=CC(C[CH]NC(C)=O)S(C)=O, 92.6
C-C: C=C[CH]NC(C)=O + [CH2]C(C=C)S(C)=O, 70.4
C-C: [CH2]C(C=C)NC(C)=O + C=C[CH]S(C)=O, 78.4
C-C: C=CC(C[CH]S(C)=O)NC(C)=O + [CH]=C (vinyl radical), 98.0
C-S: C=C[CH]CC(C=C)NC(C)=O + C[S]=O, 42.0
C-S: C=CC(CC(C=C)[S]=O)NC(C)=O + [CH3] (methyl radical), 55.6
C-N: C=C[CH]CC(C=C)S(C)=O + CC([NH])=O, 82.6
C-N: C=CC([NH])CC(C=C)S(C)=O + C[C]=O (acetyl radical), 98.8
C-C: C=CC(CC(C=C)S(C)=O)N[C]=O + [CH3] (methyl radical), 88.9
C-H: [CH]=CC(CC(C=C)S(C)=O)NC(C)=O + [H] (hydrogen atom), 111.6
C-H: C=[C]C(CC(C=C)S(C)=O)NC(C)=O + [H] (hydrogen atom), 108.6
C-H: C=C[C](CC(C=C)S(C)=O)NC(C)=O + [H] (hydrogen atom), 79.2
C-H: C=CC([CH]C(C=C)S(C)=O)NC(C)=O + [H] (hydrogen atom), 95.3
C-H: C=C[C](CC(C=C)NC(C)=O)S(C)=O + [H] (hydrogen atom), 83.0
C-H: C=[C]C(CC(C=C)NC(C)=O)S(C)=O + [H] (hydrogen atom), 108.5
C-H: [CH]=CC(CC(C=C)NC(C)=O)S(C)=O + [H] (hydrogen atom), 111.2
C-H: [CH2]S(=O)C(C=C)CC(C=C)NC(C)=O + [H] (hydrogen atom), 101.8
N-H: C=CC(CC(C=C)S(C)=O)[N]C(C)=O + [H] (hydrogen atom), 108.5
C-H: [CH2]C(=O)NC(C=C)CC(C=C)S(C)=O + [H] (hydrogen atom), 98.2

NCOC(=O)C(O)S

C-N: [NH2] (amino radical) + [CH2]OC(=O)C(O)S, 91.7
C-O: NC[O] + O=[C]C(O)S, 101.0
C-C: NCO[C]=O + O[CH]S, 84.4
C-O: NCOC(=O)[CH]S + [OH] (hydroxyl radical), 80.5
C-S: NCOC(=O)[CH]O + [SH] (sulfanyl radical), 59.4
N-H: [NH]COC(=O)C(O)S + [H] (hydrogen atom), 104.1
C-H: N[CH]OC(=O)C(O)S + [H] (hydrogen atom), 97.6
C-H: NCOC(=O)[C](O)S + [H] (hydrogen atom), 81.8
O-H: NCOC(=O)C([O])S + [H] (hydrogen atom), 107.1
S-H: NCOC(=O)C(O)[S] + [H] (hydrogen atom), 87.3

CC(CCN)CS(C)(=O)=O

C-C: [CH3] (methyl radical) + CS(=O)(=O)C[CH]CCN, 83.9
C-C: C[CH]CS(C)(=O)=O + [CH2]CN, 86.6
C-C: [CH2]C(C)CS(C)(=O)=O + [CH2]N, 83.3
C-N: [CH2]CC(C)CS(C)(=O)=O + [NH2] (amino radical), 85.9
C-C: C[CH]CCN + [CH2]S(C)(=O)=O, 91.5
C-S: [CH2]C(C)CCN + C[S](=O)=O, 73.3
C-S: CC(CCN)C[S](=O)=O + [CH3] (methyl radical), 71.5
C-H: [CH2]C(CCN)CS(C)(=O)=O + [H] (hydrogen atom), 102.2
C-H: C[C](CCN)CS(C)(=O)=O + [H] (hydrogen atom), 94.9
C-H: CC([CH]CN)CS(C)(=O)=O + [H] (hydrogen atom), 99.6
C-H: CC(C[CH]N)CS(C)(=O)=O + [H] (hydrogen atom), 90.2
N-H: CC(CC[NH])CS(C)(=O)=O + [H] (hydrogen atom), 100.4
C-H: CC([CH]S(C)(=O)=O)CCN + [H] (hydrogen atom), 99.0
C-H: [CH2]S(=O)(=O)CC(C)CCN + [H] (hydrogen atom), 104.6

N#Cc1cncc(CN)c1

C-C: [C]#N + NCc1c[c]cnc1, 133.0
C-C: N#Cc1c[c]cnc1 + [CH2]N, 97.2
C-N: [CH2]c1cncc(C#N)c1 + [NH2] (amino radical), 74.2
C-H: N#Cc1[c]ncc(CN)c1 + [H] (hydrogen atom), 108.8
C-H: N#Cc1cn[c]c(CN)c1 + [H] (hydrogen atom), 107.4
C-H: N#Cc1cncc([CH]N)c1 + [H] (hydrogen atom), 79.5
N-H: N#Cc1cncc(C[NH])c1 + [H] (hydrogen atom), 100.4
C-H: N#Cc1[c]c(CN)cnc1 + [H] (hydrogen atom), 114.2

CC(C)c1cn[nH]n1

C-C: [CH3] (methyl radical) + C[CH]c1cn[nH]n1, 78.8
C-C: C[CH]C (isopropyl radical) + [c]1cn[nH]n1, 109.3
C-H: [CH2]C(C)c1cn[nH]n1 + [H] (hydrogen atom), 101.9
C-H: C[C](C)c1cn[nH]n1 + [H] (hydrogen atom), 87.3
C-H: CC(C)c1[c]n[nH]n1 + [H] (hydrogen atom), 119.3
N-H: CC(C)C1=N[N]N=C1 + [H] (hydrogen atom), 108.0